**Conformers, calculated (gas phase, atoms numbered as in the SMILES, hydrogens last, ±0.4 kJ/mol)**

CO[C@H]1CC[C@@H]2[C@H](CN1)SC[C@H](CN)[C@@]2(Cl)C(N)=O:

{"conformer": "1", "shape": "C1-O2-C3-C4 66°; C11-C12-C13-N14 65°; C12-C13-N14-H38 -171°; C12-C15-C17-N18 -124°; C15-C17-N18-H40 0°", "relative_energy_kj_per_mol": 0.00}
{"conformer": "2", "shape": "C1-O2-C3-C4 66°; C11-C12-C13-N14 175°; C12-C13-N14-H38 69°; C12-C15-C17-N18 -131°; C15-C17-N18-H40 0°", "relative_energy_kj_per_mol": 2.21}
{"conformer": "3", "shape": "C1-O2-C3-C4 169°; C11-C12-C13-N14 173°; C12-C13-N14-H38 -147°; C12-C15-C17-N18 -35°; C15-C17-N18-H40 -13°; hydrogen bond N18-H···N14 1.93 Å", "relative_energy_kj_per_mol": 8.59}
{"conformer": "4", "shape": "C1-O2-C3-C4 172°; C11-C12-C13-N14 -179°; C12-C13-N14-H38 -49°; C12-C15-C17-N18 -143°; C15-C17-N18-H40 13°", "relative_energy_kj_per_mol": 11.76}
{"conformer": "5", "shape": "C1-O2-C3-C4 -53°; C11-C12-C13-N14 -176°; C12-C13-N14-H38 -63°; C12-C15-C17-N18 -136°; C15-C17-N18-H40 172°; C5 on C6 equatorial; C8 on C7 axial; C13 on C12 equatorial; Cl16 on C15 axial; C17 on C15 equatorial", "relative_energy_kj_per_mol": 16.41}

CO[C@H]1CC[C@H]2[C@H](S)[C@H](N[C@H]3Cc4cncnc4CN3)[C@@H]2N1:

{"conformer": "1", "shape": "C1-O2-C3-C4 72°; C6-C7-S8-H33 -43°; C7-C9-N10-C11 -172°; C9-N10-C11-C12 176°; O2 on C3 axial; C7 on C6 equatorial; C9 on C21 equatorial", "relative_energy_kj_per_mol": 0.00}
{"conformer": "2", "shape": "C1-O2-C3-C4 84°; C6-C7-S8-H33 -58°; C7-C9-N10-C11 107°; C9-N10-C11-C12 75°", "relative_energy_kj_per_mol": 7.81}
{"conformer": "3", "shape": "C1-O2-C3-C4 166°; C6-C7-S8-H33 166°; C7-C9-N10-C11 -178°; C9-N10-C11-C12 161°", "relative_energy_kj_per_mol": 10.01}
{"conformer": "4", "shape": "C1-O2-C3-C4 163°; C6-C7-S8-H33 -69°; C7-C9-N10-C11 95°; C9-N10-C11-C12 111°", "relative_energy_kj_per_mol": 10.24}
{"conformer": "5", "shape": "C1-O2-C3-C4 172°; C6-C7-S8-H33 82°; C7-C9-N10-C11 72°; C9-N10-C11-C12 41°; O2 on C3 axial; C7 on C6 equatorial; C9 on C21 equatorial", "relative_energy_kj_per_mol": 11.87}

CO[C@H]1CC[C@H]2[C@@H](S)[C@H](N[C@H]3Cc4cncnc4CN3)[C@H]2N1:

{"conformer": "1", "shape": "C1-O2-C3-C4 168°; C6-C7-S8-H33 52°; C7-C9-N10-C11 -172°; C9-N10-C11-C12 -64°; hydrogen bond N20-H···N22 2.29 Å", "relative_energy_kj_per_mol": 0.00}
{"conformer": "2", "shape": "C1-O2-C3-C4 168°; C6-C7-S8-H33 -80°; C7-C9-N10-C11 -171°; C9-N10-C11-C12 170°", "relative_energy_kj_per_mol": 1.57}
{"conformer": "3", "shape": "C1-O2-C3-C4 168°; C6-C7-S8-H33 -87°; C7-C9-N10-C11 -167°; C9-N10-C11-C12 173°", "relative_energy_kj_per_mol": 3.49}
{"conformer": "4", "shape": "C1-O2-C3-C4 -58°; C6-C7-S8-H33 58°; C7-C9-N10-C11 63°; C9-N10-C11-C12 63°", "relative_energy_kj_per_mol": 8.83}
{"conformer": "5", "shape": "C1-O2-C3-C4 69°; C6-C7-S8-H33 173°; C7-C9-N10-C11 89°; C9-N10-C11-C12 164°", "relative_energy_kj_per_mol": 12.65}

CO[C@H]1CC[C@H]2[C@@H](S)[C@@H](N[C@H]3Cc4cncnc4CN3)[C@@H]2N1:

{"conformer": "1", "shape": "C1-O2-C3-C4 170°; C6-C7-S8-H33 108°; C7-C9-N10-C11 -88°; C9-N10-C11-C12 173°; O2 on C3 axial; C7 on C6 equatorial; C9 on C21 equatorial", "relative_energy_kj_per_mol": 0.00}
{"conformer": "2", "shape": "C1-O2-C3-C4 76°; C6-C7-S8-H33 108°; C7-C9-N10-C11 -98°; C9-N10-C11-C12 63°; O2 on C3 axial; C7 on C6 equatorial; C9 on C21 equatorial", "relative_energy_kj_per_mol": 13.65}
{"conformer": "3", "shape": "C1-O2-C3-C4 86°; C6-C7-S8-H33 -62°; C7-C9-N10-C11 -163°; C9-N10-C11-C12 -178°", "relative_energy_kj_per_mol": 16.13}
{"conformer": "4", "shape": "C1-O2-C3-C4 165°; C6-C7-S8-H33 106°; C7-C9-N10-C11 169°; C9-N10-C11-C12 161°", "relative_energy_kj_per_mol": 17.40}
{"conformer": "5", "shape": "C1-O2-C3-C4 85°; C6-C7-S8-H33 108°; C7-C9-N10-C11 -89°; C9-N10-C11-C12 164°", "relative_energy_kj_per_mol": 21.01}

CO[C@H]1CC[C@H]2C[C@H](/C=C/[C@H]3CCCNC3)[C@@H](C=O)[C@@H]2SC1:

{"conformer": "1", "shape": "C1-O2-C3-C4 165°; C7-C8-C9-C10 122°; C9-C10-C11-C12 116°; C8-C17-C18-O19 -109°; C10 on C11 equatorial", "relative_energy_kj_per_mol": 0.00}
{"conformer": "2", "shape": "C1-O2-C3-C4 159°; C7-C8-C9-C10 -123°; C9-C10-C11-C12 122°; C8-C17-C18-O19 -114°; C10 on C11 equatorial", "relative_energy_kj_per_mol": 5.23}
{"conformer": "3", "shape": "C1-O2-C3-C4 167°; C7-C8-C9-C10 -127°; C9-C10-C11-C12 -1°; C8-C17-C18-O19 23°; C10 on C11 equatorial", "relative_energy_kj_per_mol": 5.87}
{"conformer": "4", "shape": "C1-O2-C3-C4 83°; C7-C8-C9-C10 -133°; C9-C10-C11-C12 116°; C8-C17-C18-O19 -112°; C10 on C11 equatorial", "relative_energy_kj_per_mol": 5.98}
{"conformer": "5", "shape": "C1-O2-C3-C4 83°; C7-C8-C9-C10 131°; C9-C10-C11-C12 1°; C8-C17-C18-O19 -110°; C10 on C11 equatorial", "relative_energy_kj_per_mol": 6.41}

CO[C@H]1CC[C@H]2C[C@H](/C=C\[C@H]3CCCNC3)[C@@H](C=O)[C@@H]2SC1:

{"conformer": "1", "shape": "C1-O2-C3-C4 73°; C7-C8-C9-C10 155°; C9-C10-C11-C12 105°; C8-C17-C18-O19 -7°; C10 on C11 equatorial", "relative_energy_kj_per_mol": 0.00}
{"conformer": "2", "shape": "C1-O2-C3-C4 169°; C7-C8-C9-C10 -60°; C9-C10-C11-C12 125°; C8-C17-C18-O19 -113°; C10 on C11 equatorial", "relative_energy_kj_per_mol": 11.77}
{"conformer": "3", "shape": "C1-O2-C3-C4 73°; C7-C8-C9-C10 137°; C9-C10-C11-C12 -11°; C8-C17-C18-O19 -100°; C10 on C11 equatorial", "relative_energy_kj_per_mol": 18.97}
{"conformer": "4", "shape": "C1-O2-C3-C4 -63°; C7-C8-C9-C10 118°; C9-C10-C11-C12 -61°; C8-C17-C18-O19 87°; C10 on C11 equatorial", "relative_energy_kj_per_mol": 20.24}
{"conformer": "5", "shape": "C1-O2-C3-C4 -60°; C7-C8-C9-C10 -54°; C9-C10-C11-C12 119°; C8-C17-C18-O19 2°; C10 on C11 equatorial", "relative_energy_kj_per_mol": 24.44}